# Tautomers, computed (gas phase, 298.15 K, ±0.013 to 0.03 eV)

tautomer A,tautomer B,ΔH (A to B) (eV),ΔG (A to B) (eV),B at equilibrium (%)
NC(=O)c1cccc(C(=O)Cc2ccccc2)c1,N=C(O)c1cccc(C(O)=Cc2ccccc2)c1,0.837,0.842,<1
NC(=O)c1cccc(C(=O)Cc2ccccc2)c1,NC(=O)c1cccc(C(O)=Cc2ccccc2)c1,0.343,0.335,<1
NC(=O)c1cccc(C(=O)Cc2ccccc2)c1,N=C(O)c1cccc(C(=O)Cc2ccccc2)c1,0.511,0.520,<1
N=C(Cc1ccc(F)cc1)c1ccc(Cl)cc1,NC(=Cc1ccc(F)cc1)c1ccc(Cl)cc1,0.002,0.008,42
CONC(N)=S,CONC(=N)S,0.575,0.559,<1
CONC(N)=S,CON=C(N)S,0.198,0.181,<1
CS(=O)(=O)CC(=O)NCCO,CS(=O)(=O)CC(O)=NCCO,0.589,0.614,<1
CS(=O)(=O)CC(=O)NCCO,CS(=O)(=O)C=C(O)NCCO,0.738,0.711,<1